Bond strengths of N#CCCC(=O)C=CC=O, computed (isolated molecules, 298.15 K, ±2 kJ/mol):

bond  radicals formed              bond dissociation enthalpy (kJ/mol)
C-C   [C]#N + [CH2]CC(=O)C=CC=O    503.0
C-H   N#CCCC(=O)C=[C]C=O + [H]     470.0
C-H   N#CCCC(=O)[C]=CC=O + [H]     460.8
C-C   N#CCC[C]=O + [CH]=CC=O       402.0
C-C   [CH]=CC(=O)CCC#N + [CH]=O    395.1
C-H   N#C[CH]CC(=O)C=CC=O + [H]    391.6
C-H   N#CC[CH]C(=O)C=CC=O + [H]    390.6
C-H   N#CCCC(=O)C=C[C]=O + [H]     382.2
C-C   [CH2]CC#N + O=[C]C=CC=O      358.6
C-C   [CH2]C#N + [CH2]C(=O)C=CC=O  321.0